Computed heats of reaction (isolated molecules, 298.15 K, ±3 kJ/mol):

reaction: type | heat of reaction (kJ/mol) | ΔG (kJ/mol)
CSc1coc(C(C)=O)n1 + methylamine, CN ⇌ CN=C(C)c1nc(SC)co1 + water, O: imine formation with methylamine | -9 | -5
CSc1coc(C(C)=O)n1 + water, O ⇌ CSc1coc(C(C)(O)O)n1: hydration of the carbonyl group | -21 | 27
C#CC1CCCC(O)N1 ⇌ C#CC1CCC=CN1 + water, O: loss of water | 47 | -2
C#CC1CCCC(O)N1 + methane, C ⇌ acetylene, C#C + CC1CCCC(O)N1: exchange of groups with methane | 19 | 19